Computed positions (Å), relaxed molecules. Atoms in the order of the SMILES, hydrogens last

C=CC[C@H](N)C(F)F

Positions:
C1 -0.627 -2.551 -0.525
C2 -0.728 -1.283 -0.918
C3 -0.866 -0.118 0.011
C4 0.358 0.792 -0.058
N5 1.517 0.088 0.465
C6 0.154 2.015 0.801
F7 1.255 2.814 0.723
F8 -0.895 2.747 0.342
H9 -0.661 -2.815 0.524
H10 -0.517 -3.355 -1.238
H11 -0.689 -1.050 -1.977
H12 -1.750 0.466 -0.251
H13 -0.980 -0.474 1.037
H14 0.479 1.152 -1.088
H15 2.364 0.608 0.282
H16 1.602 -0.814 0.017
H17 -0.016 1.777 1.850

COCCC(=O)OO[N+](=O)[O-]

Positions:
C1 -1.002 -1.861 -2.323
O2 -0.590 -1.488 -1.027
C3 0.708 -0.947 -1.029
C4 0.994 -0.467 0.375
C5 0.104 0.696 0.715
O6 -0.215 1.602 0.016
O7 -0.277 0.583 2.048
O8 -1.115 1.651 2.412
N9 -0.273 2.842 2.699
O10 0.902 2.714 2.578
O11 -0.968 3.753 3.017
H12 -0.339 -2.624 -2.742
H13 -2.006 -2.264 -2.240
H14 -1.013 -0.996 -2.993
H15 1.442 -1.706 -1.322
H16 0.774 -0.110 -1.731
H17 0.854 -1.270 1.094
H18 2.023 -0.111 0.453

CC(C)[C@H]1C[C@@H]1c1ccc([N+](=O)[O-])cc1

Positions:
C1 -3.179 0.369 0.047
C2 -2.425 0.338 1.370
C3 -2.917 1.433 2.311
C4 -0.941 0.470 1.143
C5 0.026 -0.122 2.114
C6 -0.138 -0.745 0.743
C7 0.937 -0.644 -0.267
C8 1.775 0.474 -0.349
C9 2.766 0.557 -1.314
C10 2.918 -0.495 -2.204
N11 3.963 -0.413 -3.228
O12 4.662 0.590 -3.247
O13 4.074 -1.353 -4.003
C14 2.112 -1.621 -2.154
C15 1.125 -1.685 -1.181
H16 -2.836 -0.421 -0.620
H17 -4.250 0.248 0.203
H18 -3.021 1.325 -0.456
H19 -2.598 -0.633 1.849
H20 -3.981 1.324 2.517
H21 -2.379 1.407 3.258
H22 -2.761 2.415 1.861
H23 -0.636 1.395 0.664
H24 -0.379 -0.672 2.951
H25 0.954 0.394 2.312
H26 -0.691 -1.674 0.715
H27 1.656 1.294 0.346
H28 3.415 1.415 -1.386
H29 2.264 -2.418 -2.863
H30 0.487 -2.556 -1.128